Geometry (calculated, gas phase, Å, at the energy minimum):

13
C4H6F2O
F -1.001 2.068 -0.365
O 0.705 2.332 1.094
H 0.799 -2.006 -1.716
C 0.125 -1.933 -0.862
H -1.100 1.670 1.581
H 1.421 2.110 0.493
C -0.257 -0.516 -0.611
F 0.768 -2.483 0.230
H -0.758 -0.009 -1.426
H -0.759 -2.539 -1.068
H 0.468 -0.374 1.355
C -0.023 0.124 0.530
C -0.389 1.556 0.766
SMILES: O[C@@H](F)/C=C/CF